Conformers, computed (isolated molecules, atoms numbered as in the SMILES, hydrogens last, ±0.4 kJ/mol):

N#C[C@@H]1CC(=O)N(CN)C1:

conformer	shape	relative energy (kJ/mol)
1	C5-N7-C8-N9 -76°; N7-C8-N9-H16 -60°	0.0
2	C5-N7-C8-N9 -89°; N7-C8-N9-H16 -160°	0.7
3	C5-N7-C8-N9 118°; N7-C8-N9-H16 -80°	1.6
4	C5-N7-C8-N9 77°; N7-C8-N9-H16 -61°	3.1
5	C5-N7-C8-N9 -99°; N7-C8-N9-H16 -60°	3.9

N#C[C@@H]1CC(=O)N(CO)C1:

conformer	shape	relative energy (kJ/mol)
1	C5-N7-C8-O9 -70°; N7-C8-O9-H16 74°	0.0
2	C5-N7-C8-O9 70°; N7-C8-O9-H16 -73°	1.7
3	C5-N7-C8-O9 99°; N7-C8-O9-H16 -75°	3.3
4	C5-N7-C8-O9 -112°; N7-C8-O9-H16 69°	5.6

N#C[C@@H]1CC(=O)N(F)C1:

conformer	shape	relative energy (kJ/mol)
1	differs in other angles	0.0
2	differs in other angles	3.5

N#C[C@@H]1CC(=O)N([N+](=O)[O-])C1:

conformer	shape	relative energy (kJ/mol)
1	C5-N7-N8-O9 -148°	0.0
2	C5-N7-N8-O9 -32°	2.5